Distorted molecules, calculated positions (pm) and forces (nN, ±0.014). Atoms in the order of the SMILES, hydrogens last

CC1=C[C@H]1CN:

Energy above the relaxed shape: 1000 zJ

atom,x (pm),y (pm),z (pm),Fx (nN),Fy (nN),Fz (nN)
C1,-223.1,12.2,-71.9,25.079,9.485,-24.272
C2,-73.0,-40.8,-44.9,-10.753,3.722,2.338
C3,11.0,-114.9,-96.6,2.402,2.520,6.351
C4,23.9,-62.7,62.6,2.191,-3.459,0.302
C5,134.1,37.7,128.8,-12.691,7.185,-13.296
N6,167.3,140.2,13.2,-8.632,7.564,9.969
H7,-195.9,122.3,-46.6,-1.751,-1.774,-2.325
H8,-242.9,-17.0,-184.2,-0.319,1.610,4.193
H9,-272.1,-6.7,-7.9,-19.376,-8.822,23.060
H10,63.6,-164.9,-158.6,4.812,-5.103,-6.595
H11,19.9,-155.3,128.8,-1.093,1.986,-1.002
H12,71.2,78.9,199.6,-0.064,2.031,3.120
H13,197.3,-28.6,146.3,10.448,-7.243,3.476
H14,68.3,186.3,-37.2,5.195,-2.873,4.076
H15,195.5,96.1,-59.4,4.555,-6.828,-9.392

NC[C@H](C=O)/C=C\C(F)F:

Energy above the relaxed shape: 58 zJ

atom,x (pm),y (pm),z (pm),Fx (nN),Fy (nN),Fz (nN)
N1,-96.8,-160.1,-52.1,0.053,0.026,-0.004
C2,-71.7,-118.3,85.1,-0.246,0.047,0.137
C3,39.3,-11.9,87.8,-7.373,3.752,4.606
C4,81.9,6.7,231.6,-0.158,0.144,0.086
O5,66.8,107.6,295.8,0.019,-0.041,0.028
C6,-5.5,116.8,25.9,-0.162,0.140,0.077
C7,5.7,151.7,-102.4,-0.004,0.007,0.051
C8,66.8,68.7,-209.6,0.022,0.005,0.028
F9,166.6,138.5,-270.5,0.000,-0.009,-0.014
F10,-27.0,43.9,-305.8,-0.005,-0.004,-0.021
H11,-144.9,-87.3,-103.3,0.001,0.008,0.000
H12,-156.8,-241.4,-53.7,0.001,-0.014,0.004
H13,-159.8,-78.3,136.7,0.003,-0.048,-0.010
H14,-37.8,-205.5,141.4,0.003,0.008,-0.014
H15,114.4,-49.9,41.2,7.794,-3.966,-4.947
H16,127.3,-82.9,277.7,0.025,-0.007,0.004
H17,-52.9,186.4,94.0,0.013,-0.012,-0.035
H18,-32.0,247.5,-136.2,0.014,-0.028,0.003
H19,106.3,-27.0,-177.1,-0.001,-0.009,0.017